Reaction enthalpies from bond strengths (computed, isolated molecules, 298.15 K, bond dissociation enthalpies in kJ/mol, from a machine-learned potential, ±1.8 kJ/mol)

CCC(C)SC + Cl -> CCC(C)SCCl + [H][H]
Broken: C-H in CCC(C)SC 389.8, Cl-H in Cl 431.1
Formed: C-Cl in CCC(C)SCCl 317.5, H-H in [H][H] 435.4
ΔH = 820.9 - 752.9 = 68.0 kJ/mol

CCC(C)[SiH3] + OO -> CC(O)[SiH3] + CCO
Broken: C-C in CCC(C)[SiH3] 348.2, O-O in OO 209.5
Formed: C-O in CC(O)[SiH3] 366.5, C-O in CCO 392.7
ΔH = 557.7 - 759.2 = -201.5 kJ/mol

CCC(C)c1ccc(OC)cc1 + N -> COc1ccc(N)cc1 + CCCC
Broken: C-C in CCC(C)c1ccc(OC)cc1 426.9, N-H in N 448.6
Formed: C-N in COc1ccc(N)cc1 431.7, C-H in CCCC 412.8
ΔH = 875.5 - 844.5 = 31.0 kJ/mol